**Geometry, calculated (gas phase, Å, at the energy minimum)**

**COCC(=O)C1(C(=O)c2ccc3ccncc3n2)CSC1, C15H14N2O3S**

Rotational constants (GHz): 0.496, 0.195, 0.190

35
COCC(=O)C1(C(=O)c2ccc3ccncc3n2)CSC1
O 2.93 -0.42 0.70
H -4.14 -0.19 -0.00
C 1.66 1.51 2.27
C -2.61 -3.93 0.83
C -2.24 0.80 0.15
C 0.80 0.84 -3.27
H 0.72 1.64 2.81
C -3.07 -0.29 0.18
C 2.17 0.30 0.10
O -0.37 2.89 0.14
C 1.95 0.07 -1.39
H 1.85 3.58 -0.00
H -3.15 -4.86 0.89
H 3.32 2.55 -0.08
C 2.40 2.77 0.47
H 0.31 -0.13 -3.42
S 2.69 3.02 2.25
C 1.52 1.52 0.73
H -4.33 -2.76 0.37
C -3.27 -2.76 0.54
H 0.13 1.64 -3.57
C -2.53 -1.56 0.48
H 2.19 0.63 2.62
H 1.54 -0.94 -1.51
C -1.14 -1.64 0.72
N -0.32 -0.56 0.67
C -0.57 -2.91 1.01
C 0.07 1.78 0.36
H 2.93 0.09 -1.88
H -2.60 1.79 -0.07
N -1.27 -4.02 1.07
H 0.49 -2.97 1.20
O 1.09 1.05 -1.90
H 1.71 0.88 -3.87
C -0.86 0.60 0.40

**COCC(=O)[C@@]12CCC[C@@H]([N+](=O)[O-])[C@@]1(Cl)[C@](N)(SC)CC2, C13H21ClN2O4S**

Rotational constants (GHz): 0.367, 0.252, 0.226

42
COCC(=O)[C@@]12CCC[C@@H]([N+](=O)[O-])[C@@]1(Cl)[C@](N)(SC)CC2
C 0.53 -1.19 -1.92
H 1.68 2.24 -0.03
C -2.84 0.77 3.24
H -0.93 0.96 -2.43
H -0.27 -1.27 -2.66
H -0.17 -3.95 0.09
H -2.44 1.76 3.45
O 2.60 1.31 -1.65
O 1.70 -0.70 0.81
H 4.30 2.46 -1.35
C 1.34 0.11 -0.01
C -0.42 -3.03 -0.43
N -0.13 -2.13 1.90
H 1.43 -0.85 -2.43
H 1.66 -2.51 -0.63
C -1.54 1.68 -0.47
H -3.81 0.69 3.72
C 0.77 -2.55 -1.26
H -0.67 2.09 1.89
C -1.07 -0.62 -0.02
H -0.31 0.55 2.37
C 2.23 1.32 -0.29
H -2.18 -0.00 3.64
C -0.93 -2.03 0.61
C -1.51 0.69 0.71
H -2.52 1.71 -0.93
H 0.31 1.91 -1.66
O 0.66 -3.04 2.03
N -0.46 1.15 1.57
H -1.32 2.68 -0.09
H -1.92 -2.31 0.97
H 0.96 -3.29 -2.04
S -3.18 0.53 1.49
H 3.10 1.24 0.36
C 3.40 2.43 -1.96
C -0.47 1.18 -1.47
H 2.84 3.36 -1.80
Cl -2.47 -0.96 -1.17
H 3.67 2.35 -3.01
C 0.11 -0.12 -0.89
H -1.26 -3.25 -1.08
O -0.44 -1.36 2.80

**COCC(=O)[C@@]12CCC[C@H]([N+](=O)[O-])[C@@]1(Cl)[C@](N)(SC)CC2, C13H21ClN2O4S**

Rotational constants (GHz): 0.374, 0.257, 0.222

42
COCC(=O)[C@@]12CCC[C@H]([N+](=O)[O-])[C@@]1(Cl)[C@](N)(SC)CC2
H 4.12 0.74 -0.51
C -0.85 -1.29 -0.13
H -0.55 0.60 -2.85
C 3.08 0.74 -0.19
H -3.05 2.81 0.18
H -2.68 -3.84 2.00
H 2.88 1.70 0.27
C 1.43 -0.64 1.14
O -1.27 3.53 -0.59
Cl 1.46 -2.36 -0.96
N -1.50 -0.27 0.66
H 0.47 -0.81 -2.92
N 1.26 -1.72 2.17
H -1.29 -2.06 -2.11
C 0.66 -0.96 -0.14
H -1.29 -0.37 1.65
O 2.08 -2.62 2.24
H 3.39 -0.09 1.77
C 0.16 1.56 -0.44
C -2.13 3.31 0.51
C -0.14 -0.21 -2.26
H -0.45 2.64 -2.18
O 0.28 -1.61 2.91
H 3.35 -1.30 0.51
C 2.90 -0.38 0.85
C 0.73 0.28 -1.09
H 0.96 0.23 1.60
H -2.23 -0.64 -1.67
O 0.61 2.03 0.58
H -2.51 -0.31 0.54
C -0.89 2.35 -1.22
H -2.01 -2.31 2.57
C -1.24 -1.09 -1.62
H -2.38 4.28 0.92
C -2.43 -2.82 1.71
H -3.33 -2.33 1.36
S -1.20 -3.03 0.41
H -1.75 1.71 -1.42
H 2.56 -0.23 -2.07
C 2.20 0.59 -1.44
H 2.25 1.50 -2.04
H -1.65 2.70 1.28